Calculated effects of one substituent (gas phase, 298.15 K, from a machine-learned potential, ±0.6 kcal/mol):

**Addition of hydrogen cyanide to the carbonyl group with C#N**

substituent,molecule,product,reaction enthalpy (kcal/mol)
cyclopropyl,COCC(=O)c1cccc(C2CC2)c1,COCC(O)(C#N)c1cccc(C2CC2)c1,-11.7
cyano,COCC(=O)c1cccc(C#N)c1,COCC(O)(C#N)c1cccc(C#N)c1,-11.6
nitro,COCC(=O)c1cccc([N+](=O)[O-])c1,COCC(O)(C#N)c1cccc([N+](=O)[O-])c1,-11.6
ethynyl,C#Cc1cccc(C(=O)COC)c1,C#Cc1cccc(C(O)(C#N)COC)c1,-11.6
dimethylamino,COCC(=O)c1cccc(N(C)C)c1,COCC(O)(C#N)c1cccc(N(C)C)c1,-11.7
H,COCC(=O)c1ccccc1,COCC(O)(C#N)c1ccccc1,-11.6
bromo,COCC(=O)c1cccc(Br)c1,COCC(O)(C#N)c1cccc(Br)c1,-11.5
hydroxy,COCC(=O)c1cccc(O)c1,COCC(O)(C#N)c1cccc(O)c1,-11.4

substituent,molecule,product,reaction enthalpy (kcal/mol)
hydroxymethyl,O=C(CO)Cc1cccs1,N#CC(O)(CO)Cc1cccs1,-12.7
carboxymethyl,O=C(O)CC(=O)Cc1cccs1,N#CC(O)(CC(=O)O)Cc1cccs1,-13.6
difluoromethyl,O=C(Cc1cccs1)C(F)F,N#CC(O)(Cc1cccs1)C(F)F,-15.5
phenyl,O=C(Cc1cccs1)c1ccccc1,N#CC(O)(Cc1cccs1)c1ccccc1,-10.1
dimethylphosphino,CP(C)C(=O)Cc1cccs1,CP(C)C(O)(C#N)Cc1cccs1,-13.7
H,O=CCc1cccs1,N#CC(O)Cc1cccs1,-15.1
2-hydroxyethyl,O=C(CCO)Cc1cccs1,N#CC(O)(CCO)Cc1cccs1,-12.6
4-aminophenyl,Nc1ccc(C(=O)Cc2cccs2)cc1,N#CC(O)(Cc1cccs1)c1ccc(N)cc1,-9.0

**Bond dissociation enthalpy**

substituent,molecule,product,bond dissociation enthalpy (kcal/mol)
methoxycarbonyl,COC(=O)C(C)(C)CS,[CH2]C(C)(CS)C(=O)OC + [H],102.5
acetamido,CC(=O)NC(C)(C)CS,[CH2]C(C)(CS)NC(C)=O + [H],103.3
vinyl,C=CC(C)(C)CS,[CH2]C(C)(C=C)CS + [H],102.4
cyano,CC(C)(C#N)CS,[CH2]C(C)(C#N)CS + [H],103.3
hydroxy,CC(C)(O)CS,[CH2]C(C)(O)CS + [H],102.4
acetyl,CC(=O)C(C)(C)CS,[CH2]C(C)(CS)C(C)=O + [H],101.4
isopropyl,CC(C)C(C)(C)CS,[CH2]C(C)(CS)C(C)C + [H],101.8
formyl,CC(C)(C=O)CS,[CH2]C(C)(C=O)CS + [H],101.8